**Electron affinities of radicals, calculated (gas phase, 298.15 K, machine-learned potential, ±2 kJ/mol)**

radical	anion	electron affinity (kJ/mol)
[O]c1c(Cl)ncnc1OCC(O)Br	[O-]c1c(Cl)ncnc1OCC(O)Br	328
O=C1OCC[C]1Br	O=C1OCC[C-]1Br	199